**Calculated conformers (gas phase, atoms numbered as in the SMILES, hydrogens last, machine-learned potential, ±0.1 kcal/mol)**

**NC(=O)n1ccc([C@](F)(CCO)CCc2cocn2)c1**

{"conformer": "1", "shape": "H21-N1-C2-O3 -154°; N1-C2-N4-C5 15°; C6-C7-C8-F9 -40°; C7-C8-C10-C11 169°; C8-C10-C11-O12 65°; hydrogen bond O12-H···N19 2.01 Å", "relative_energy_kcal_per_mol": 0.00}
{"conformer": "2", "shape": "H21-N1-C2-O3 12°; N1-C2-N4-C5 174°; C6-C7-C8-F9 7°; C7-C8-C10-C11 169°; C8-C10-C11-O12 -73°", "relative_energy_kcal_per_mol": 0.96}
{"conformer": "3", "shape": "H21-N1-C2-O3 157°; N1-C2-N4-C5 173°; C6-C7-C8-F9 163°; C7-C8-C10-C11 62°; C8-C10-C11-O12 76°", "relative_energy_kcal_per_mol": 1.00}
{"conformer": "4", "shape": "H21-N1-C2-O3 -154°; N1-C2-N4-C5 -170°; C6-C7-C8-F9 -180°; C7-C8-C10-C11 179°; C8-C10-C11-O12 -173°", "relative_energy_kcal_per_mol": 1.25}
{"conformer": "5", "shape": "H21-N1-C2-O3 11°; N1-C2-N4-C5 -11°; C6-C7-C8-F9 -159°; C7-C8-C10-C11 -62°; C8-C10-C11-O12 177°", "relative_energy_kcal_per_mol": 2.62}

**c1cc(CCOCO[C@H]2CO[C@H]3CCCC[C@H]3C2)[nH]n1**

{"conformer": "1", "shape": "C2-C3-C4-C5 -113°; C3-C4-C5-O6 -62°; C4-C5-O6-C7 168°; C5-O6-C7-O8 -62°; O6-C7-O8-C9 -54°", "relative_energy_kcal_per_mol": 0.00}
{"conformer": "2", "shape": "C2-C3-C4-C5 -160°; C3-C4-C5-O6 -58°; C4-C5-O6-C7 -79°; C5-O6-C7-O8 76°; O6-C7-O8-C9 75°; hydrogen bond N19-H···O6 2.13 Å", "relative_energy_kcal_per_mol": 1.54}
{"conformer": "3", "shape": "C2-C3-C4-C5 109°; C3-C4-C5-O6 63°; C4-C5-O6-C7 178°; C5-O6-C7-O8 66°; O6-C7-O8-C9 68°", "relative_energy_kcal_per_mol": 3.00}
{"conformer": "4", "shape": "C2-C3-C4-C5 -144°; C3-C4-C5-O6 -63°; C4-C5-O6-C7 -79°; C5-O6-C7-O8 -63°; O6-C7-O8-C9 -70°; hydrogen bond N19-H···O6 2.18 Å", "relative_energy_kcal_per_mol": 3.33}

**c1cc(CCOCO[C@H]2CO[C@H]3CCCC[C@@H]3C2)[nH]n1**

{"conformer": "1", "shape": "C2-C3-C4-C5 -158°; C3-C4-C5-O6 -58°; C4-C5-O6-C7 -84°; C5-O6-C7-O8 73°; O6-C7-O8-C9 72°; hydrogen bond N19-H···O6 2.13 Å", "relative_energy_kcal_per_mol": 0.00}
{"conformer": "2", "shape": "C2-C3-C4-C5 130°; C3-C4-C5-O6 66°; C4-C5-O6-C7 -179°; C5-O6-C7-O8 -69°; O6-C7-O8-C9 -70°; hydrogen bond N19-H···O6 2.25 Å", "relative_energy_kcal_per_mol": 0.97}
{"conformer": "3", "shape": "C2-C3-C4-C5 90°; C3-C4-C5-O6 -69°; C4-C5-O6-C7 156°; C5-O6-C7-O8 -69°; O6-C7-O8-C9 -70°", "relative_energy_kcal_per_mol": 1.89}
{"conformer": "4", "shape": "C2-C3-C4-C5 -108°; C3-C4-C5-O6 -59°; C4-C5-O6-C7 -71°; C5-O6-C7-O8 86°; O6-C7-O8-C9 -174°; hydrogen bond N19-H···O8 2.06 Å", "relative_energy_kcal_per_mol": 3.11}
{"conformer": "5", "shape": "C2-C3-C4-C5 -93°; C3-C4-C5-O6 180°; C4-C5-O6-C7 177°; C5-O6-C7-O8 65°; O6-C7-O8-C9 72°", "relative_energy_kcal_per_mol": 3.38}

**c1cc(CCOCO[C@H]2CO[C@@H]3CCCC[C@@H]3C2)[nH]n1**

{"conformer": "1", "shape": "C2-C3-C4-C5 -120°; C3-C4-C5-O6 -66°; C4-C5-O6-C7 -175°; C5-O6-C7-O8 -68°; O6-C7-O8-C9 -87°", "relative_energy_kcal_per_mol": 0.00}
{"conformer": "2", "shape": "C2-C3-C4-C5 -97°; C3-C4-C5-O6 67°; C4-C5-O6-C7 -168°; C5-O6-C7-O8 67°; O6-C7-O8-C9 72°", "relative_energy_kcal_per_mol": 0.54}
{"conformer": "3", "shape": "C2-C3-C4-C5 -143°; C3-C4-C5-O6 -63°; C4-C5-O6-C7 -86°; C5-O6-C7-O8 -69°; O6-C7-O8-C9 -70°; hydrogen bond N19-H···O6 2.17 Å", "relative_energy_kcal_per_mol": 0.61}
{"conformer": "4", "shape": "C2-C3-C4-C5 -134°; C3-C4-C5-O6 -66°; C4-C5-O6-C7 180°; C5-O6-C7-O8 175°; O6-C7-O8-C9 -73°; hydrogen bond N19-H···O6 2.21 Å", "relative_energy_kcal_per_mol": 1.81}
{"conformer": "5", "shape": "C2-C3-C4-C5 142°; C3-C4-C5-O6 64°; C4-C5-O6-C7 87°; C5-O6-C7-O8 71°; O6-C7-O8-C9 85°; hydrogen bond N19-H···O6 2.19 Å", "relative_energy_kcal_per_mol": 2.30}

**O=[N+]([O-])c1ccc(/C=C/C=C/C=C/C(F)F)cc1**

{"conformer": "1", "shape": "O1-N2-C4-C5 1°; C6-C7-C8-C9 -6°; C8-C9-C10-C11 179°; C10-C11-C12-C13 179°; C12-C13-C14-F15 120°", "relative_energy_kcal_per_mol": 0.00}
{"conformer": "2", "shape": "O1-N2-C4-C5 179°; C6-C7-C8-C9 8°; C8-C9-C10-C11 -179°; C10-C11-C12-C13 -21°; C12-C13-C14-F15 125°", "relative_energy_kcal_per_mol": 2.95}
{"conformer": "3", "shape": "O1-N2-C4-C5 180°; C6-C7-C8-C9 -14°; C8-C9-C10-C11 177°; C10-C11-C12-C13 -29°; C12-C13-C14-F15 121°", "relative_energy_kcal_per_mol": 2.99}
{"conformer": "4", "shape": "O1-N2-C4-C5 -178°; C6-C7-C8-C9 -13°; C8-C9-C10-C11 -28°; C10-C11-C12-C13 180°; C12-C13-C14-F15 -124°", "relative_energy_kcal_per_mol": 3.78}
{"conformer": "5", "shape": "O1-N2-C4-C5 2°; C6-C7-C8-C9 175°; C8-C9-C10-C11 -27°; C10-C11-C12-C13 -27°; C12-C13-C14-F15 123°", "relative_energy_kcal_per_mol": 6.19}

**O=[N+]([O-])c1ccc(/C=C/C=C\C=C/C(F)F)cc1**

{"conformer": "1", "shape": "O1-N2-C4-C5 180°; C6-C7-C8-C9 13°; C8-C9-C10-C11 -179°; C10-C11-C12-C13 179°; C12-C13-C14-F15 -111°", "relative_energy_kcal_per_mol": 0.00}
{"conformer": "2", "shape": "O1-N2-C4-C5 179°; C6-C7-C8-C9 14°; C8-C9-C10-C11 177°; C10-C11-C12-C13 -53°; C12-C13-C14-F15 117°", "relative_energy_kcal_per_mol": 0.49}
{"conformer": "3", "shape": "O1-N2-C4-C5 -2°; C6-C7-C8-C9 -165°; C8-C9-C10-C11 38°; C10-C11-C12-C13 -168°; C12-C13-C14-F15 133°", "relative_energy_kcal_per_mol": 3.02}